**Isomers, calculated (isolated molecules, 298.15 K, ±0.2 kcal/mol)**

C9H8N2O:

| isomer | relative enthalpy (kcal/mol) |
| --- | --- |
| O/N=C/c1c[nH]c2ccccc12 | 0.0 |
| O/N=C\c1c[nH]c2ccccc12 | 0.0 |

C6H5NO4:

| isomer | relative enthalpy (kcal/mol) |
| --- | --- |
| C#CCC(=O)/C=C(\O)[N+](=O)[O-] | 0.0 |
| C#CCC(=O)/C=C(/O)[N+](=O)[O-] | 8.6 |